**Reaction energies, computed (gas phase, 298.15 K, ±3 kJ/mol)**

reaction                                                                            type                                                   heat of reaction (kJ/mol)  ΔG (kJ/mol)
COc1nnn(CO)n1 + chlorine (ClCl) → OCn1nnc(OCCl)n1 + hydrogen chloride (Cl)          chlorination of a saturated carbon                     -116                       -113
COc1nnn(CO)n1 + chlorine (ClCl) → COc1nnn(C(O)Cl)n1 + hydrogen chloride (Cl)        chlorination of a saturated carbon                     -120                       -117
COc1nnn(CO)n1 → COc1nnn(C=O)n1 + hydrogen ([H][H])                                  loss of hydrogen from the alcohol                      71                         37
COc1nnns1 + chlorine (ClCl) → ClCOc1nnns1 + hydrogen chloride (Cl)                  chlorination of a saturated carbon                     -112                       -110
COc1nnsn1 + chlorine (ClCl) → ClCOc1nnsn1 + hydrogen chloride (Cl)                  chlorination of a saturated carbon                     -116                       -113
COc1noc(Br)n1 + chlorine (ClCl) → ClCOc1noc(Br)n1 + hydrogen chloride (Cl)          chlorination of a saturated carbon                     -113                       -111
COc1noc(Br)n1 + hydrogen chloride (Cl) → COc1noc(Cl)n1 + hydrogen bromide (Br)      exchange of bromine for chlorine                       2                          2
COc1noc(C)n1 + chlorine (ClCl) → Cc1nc(OCCl)no1 + hydrogen chloride (Cl)            chlorination of a saturated carbon                     -116                       -113
COc1noc(C)n1 + chlorine (ClCl) → COc1noc(CCl)n1 + hydrogen chloride (Cl)            chlorination of a saturated carbon                     -93                        -89
COc1noc(CO)n1 + chlorine (ClCl) → OCc1nc(OCCl)no1 + hydrogen chloride (Cl)          chlorination of a saturated carbon                     -114                       -111
COc1noc(CO)n1 + chlorine (ClCl) → COc1noc(C(O)Cl)n1 + hydrogen chloride (Cl)        chlorination of a saturated carbon                     -125                       -121
COc1noc(CO)n1 + methane (C) → methanol (CO) + COc1noc(C)n1                          exchange of groups with methane                        11                         1
COc1noc(CO)n1 → COc1noc(C=O)n1 + hydrogen ([H][H])                                  loss of hydrogen from the alcohol                      95                         61
COc1nonc1C + chlorine (ClCl) → Cc1nonc1OCCl + hydrogen chloride (Cl)                chlorination of a saturated carbon                     -116                       -113
COc1nonc1C + chlorine (ClCl) → COc1nonc1CCl + hydrogen chloride (Cl)                chlorination of a saturated carbon                     -100                       -97
COc1nsnc1NN + chlorine (ClCl) → NNc1nsnc1OCCl + hydrogen chloride (Cl)              chlorination of a saturated carbon                     -118                       -115
COc1oc(O)nc1N + chlorine (ClCl) → Nc1nc(O)oc1OCCl + hydrogen chloride (Cl)          chlorination of a saturated carbon                     -128                       -124
CP(C)C1CC(C=O)S1 + methanol (CO) → COC(O)C1CC(P(C)C)S1                              addition of methanol to the carbonyl group             -50                        3
CP(C)C1CC(C=O)S1 + hydrogen ([H][H]) → CP(C)C1CC(CO)S1                              hydrogenation of the C=O bond                          -81                        -44
CP(C)C1CC(C=O)S1 + chlorine (ClCl) → CP(C)C1SC(C=O)C1Cl + hydrogen chloride (Cl)    chlorination of a saturated carbon                     -123                       -122
CP(C)C1CC(C=O)S1 + hydrogen peroxide (OO) → CP(C)C1CC(C(=O)O)S1 + water (O)         oxidation of the C(=O)-H group with hydrogen peroxide  -366                       -360
CP(C)C1CC(C=O)S1 + methylamine (CN) → CN=CC1CC(P(C)C)S1 + water (O)                 imine formation with methylamine                       -22                        -17
CP(C)C1CC(C=O)S1 + hydroxylamine (NO) → CP(C)C1CC(C=NO)S1 + water (O)               oxime formation                                        -51                        -46
CP(C)C1CC(C=O)S1 + chlorine (ClCl) → CP(C)C1(Cl)CC(C=O)S1 + hydrogen chloride (Cl)  chlorination of a saturated carbon                     -122                       -120
CP(C)C1CC(C=O)S1 + water (O) → CP(C)C1CC(C(O)O)S1                                   hydration of the carbonyl group                        -41                        8
CP(C)C1CC1(C)S + hydrogen ([H][H]) → CP(C)CC(C)(C)S                                 opening of the three-membered ring with hydrogen       -148                       -111
CP(C)C1CC1(C)S + chlorine (ClCl) → CP(C)C1CC1(S)CCl + hydrogen chloride (Cl)        chlorination of a saturated carbon                     -125                       -121
CP(C)C1CC1(C)S + chlorine (ClCl) → CP(CCl)C1CC1(C)S + hydrogen chloride (Cl)        chlorination of a saturated carbon                     -114                       -111
CP(C)C1CC1(C)S + hydrogen ([H][H]) → CC(S)CCP(C)C                                   opening of the three-membered ring with hydrogen       -139                       -106